Bonds broken and formed, computed (gas phase, 298.15 K, bond dissociation enthalpies in kJ/mol, from a machine-learned potential, ±2 kJ/mol)

CC(=O)CCC(=O)N(C)CCC(C)=O + [H][H] -> CC(=O)CCC(=O)N(C)C + CC(C)=O
Broken: C-C in CC(=O)CCC(=O)N(C)CCC(C)=O 327, H-H in [H][H] 435
Formed: C-H in CC(=O)CCC(=O)N(C)C 386, C-H in CC(C)=O 403
ΔH = 762 - 789 = -27 kJ/mol